Proton affinities of C=CO[Si](C)(C)C, computed (gas phase, 298.15 K, from a machine-learned potential, ±0.019 eV)

{"ion_formed": "C=C[OH+][Si](C)(C)C", "atom": "O", "proton_affinity_ev": 8.438}